Computed geometry (gas phase, Å, at the energy minimum)

C=CO[C@H](/C=C\C#N)C(=O)OC, C8H9NO3:

21
C=CO[C@H](/C=C\C#N)C(=O)OC
C -0.112 -0.136 -0.814
C 0.077 -1.551 -1.260
H -0.870 3.656 -0.733
C -0.107 -0.211 2.866
N 3.447 -1.112 -0.428
O 0.311 -0.103 1.497
H 0.805 -0.184 3.450
H 0.841 0.398 -0.803
H -0.758 0.620 3.122
H -0.818 -2.055 -1.601
O -1.021 0.452 -1.710
H -0.640 -1.145 3.020
H -1.937 2.141 -2.285
O -1.847 -0.265 0.873
C -1.206 1.794 -1.571
H 0.123 2.293 0.022
H 1.306 -3.239 -1.538
C 1.241 -2.207 -1.226
C 2.456 -1.597 -0.782
C -0.683 -0.159 0.608
C -0.607 2.611 -0.707

Rotational constants (GHz): 1.079, 0.767, 0.596

N#CCCC(=O)C(=O)C[SiH3], C6H9NO2Si:

19
N#CCCC(=O)C(=O)C[SiH3]
C -0.310 1.008 2.535
H 0.491 1.744 2.556
C 0.724 -0.811 -0.772
H -1.662 0.490 -2.424
H -1.207 -1.722 -3.259
C 0.941 -0.382 -2.179
O 0.791 -1.955 -0.378
H -1.192 1.514 2.146
Si -0.686 -0.349 -3.141
H 0.949 -0.691 2.018
H -0.426 0.210 -4.478
N -0.795 0.191 4.974
H 1.353 0.626 -2.209
H 1.612 -1.088 -2.665
C -0.584 0.565 3.901
H -0.719 -0.920 1.610
C 0.351 0.291 0.237
O 0.301 1.448 -0.112
C 0.069 -0.167 1.642

Rotational constants (GHz): 2.794, 0.450, 0.424

C#Cc1sc(C(C)(C)CBr)cc1SC, C11H13BrS2:

27
C#Cc1sc(C(C)(C)CBr)cc1SC
C 0.526 3.116 1.310
C 3.168 2.687 -0.749
H -1.435 -3.400 -1.344
C -1.173 -1.733 -0.010
C 0.688 1.524 -0.627
H 3.612 1.712 -0.567
H 3.843 3.286 -1.357
H 0.448 -0.232 -1.928
S 1.648 2.518 -1.712
C -0.967 -2.415 -1.359
C -2.680 -1.613 0.265
Br 1.323 -2.852 1.003
H -0.769 -2.134 2.090
C 0.731 4.150 1.900
H -3.146 -2.599 0.250
H 0.908 5.065 2.409
H -1.036 -3.587 1.101
H -1.427 -1.831 -2.155
C -0.538 -0.365 -0.008
H 2.975 3.200 0.189
S -0.665 0.660 1.374
C 0.213 0.230 -0.983
C 0.280 1.900 0.634
H -2.872 -1.155 1.236
H -3.149 -0.995 -0.499
H 0.090 -2.544 -1.583
C -0.599 -2.592 1.119

Rotational constants (GHz): 0.623, 0.248, 0.231